Calculated enthalpies of isomers (isolated molecules, 298.15 K):

C8H16N2O3S (±0.2 kcal/mol):

isomer: ΔH relative to the lowest isomer listed (kcal/mol)
- NS(=O)(=O)[C@@H]1CC[C@H]2NCCC[C@@H]2O1: 0.0
- NS(=O)(=O)[C@@H]1CC[C@H]2NCCC[C@H]2O1: 1.8
- NS(=O)(=O)[C@@H]1CC[C@@H]2NCCC[C@H]2O1: 0.5
- NS(=O)(=O)[C@@H]1CC[C@@H]2NCCC[C@@H]2O1: 4.7

C9H8N2O5S (±0.7 kcal/mol):

- O=[N+]([O-])CC(=S)OCc1ccc([N+](=O)[O-])cc1: 1.8
- O=[N+]([O-])COC(=S)Cc1ccc([N+](=O)[O-])cc1: 0.0

C21H25N (±0.3 kcal/mol):

- CNc1ccc(C(C)C)c(/C=C\C2Cc3ccccc3C2)c1: 0.5
- CNc1ccc(C(C)C)c(/C=C/C2Cc3ccccc3C2)c1: 0.0

C5H7ClN2O (±0.4 kcal/mol):

- CN(C)c1cc(Cl)no1: 36.6
- N#CCC(=N)OCCCl: 6.2
- OCc1cc(CCl)n[nH]1: 8.1
- CN(C)c1cc(Cl)on1: 38.4
- CC(=O)C[C@@](N)(Cl)C#N: 0.0
- N#C[C@@H]1CN(Cl)CCO1: 39.8